Computed electron affinities of radicals (isolated molecules, 298.15 K, ±0.5 kcal/mol):

radical	anion	electron affinity (kcal/mol)
COC[CH]C(=O)NCC(=O)O	COC[CH-]C(=O)NCC(=O)O	62.1
COCCC(=O)[N]CC(=O)O	COCCC(=O)[N-]CC(=O)O	85.8
COCCC(=O)N[CH]C(=O)O	COCCC(=O)N[CH-]C(=O)O	43.7
COCCC(=O)NCC([O])=O	COCCC(=O)NCC(=O)[O-]	90.5
[CH2]C(=O)NC1CC(C(C)(C)C)OC1=O	[CH2-]C(=O)NC1CC(C(C)(C)C)OC1=O	42.8
CC(=O)[N]C1CC(C(C)(C)C)OC1=O	CC(=O)[N-]C1CC(C(C)(C)C)OC1=O	71.9
CC(=O)N[C]1CC(C(C)(C)C)OC1=O	CC(=O)N[C-]1CC(C(C)(C)C)OC1=O	41.8
[NH]CC1=CCCS1(=O)=O	[NH-]CC1=CCCS1(=O)=O	31.6
NCC1=CC[CH]S1(=O)=O	NCC1=CC[CH-]S1(=O)=O	44.6
[CH2]S(=O)(=O)C1CC1Br	[CH2-]S(=O)(=O)C1CC1Br	58.2
CS(=O)(=O)[C]1CC1Br	CS(=O)(=O)[C-]1CC1Br	63.7
[O]CCC(Br)CC1CC1	[O-]CCC(Br)CC1CC1	53.8
[CH2]C(=O)ONC(=S)NC(C)C	[CH2-]C(=O)ONC(=S)NC(C)C	61.7
CC(=O)O[N]C(=S)NC(C)C	CC(=O)O[N-]C(=S)NC(C)C	70.5
CC(=O)ONC(=S)[N]C(C)C	CC(=O)ONC(=S)[N-]C(C)C	76.6
[CH2]C(=O)C[SiH2]OCc1ccc(C#N)cc1	[CH2-]C(=O)C[SiH2]OCc1ccc(C#N)cc1	57.7
CC(=O)[CH][SiH2]OCc1ccc(C#N)cc1	CC(=O)[CH-][SiH2]OCc1ccc(C#N)cc1	66.3
[O]CCC=NCOC(F)(F)F	[O-]CCC=NCOC(F)(F)F	57.0
[CH2]S(=O)(=O)CNC(=O)C(CO)C[N+](=O)[O-]	[CH2-]S(=O)(=O)CNC(=O)C(CO)C[N+](=O)[O-]	68.7
CS(=O)(=O)[CH]NC(=O)C(CO)C[N+](=O)[O-]	CS(=O)(=O)[CH-]NC(=O)C(CO)C[N+](=O)[O-]	63.6
CS(=O)(=O)C[N]C(=O)C(CO)C[N+](=O)[O-]	CS(=O)(=O)C[N-]C(=O)C(CO)C[N+](=O)[O-]	101.2
CS(=O)(=O)CNC(=O)[C](CO)C[N+](=O)[O-]	CS(=O)(=O)CNC(=O)[C-](CO)C[N+](=O)[O-]	71.0